Conformers, calculated (gas phase, atoms numbered as in the SMILES, hydrogens last, from a machine-learned potential, ±0.4 kJ/mol)

NC(=O)CC(=O)c1cccc(C=O)c1:

{"conformer": "1", "shape": "H15-N1-C2-O3 -170°; N1-C2-C4-C5 -65°; C2-C4-C5-O6 92°; C4-C5-C7-C8 -168°; C10-C11-C12-O13 1°", "delta_e_kj_per_mol": 0.00}
{"conformer": "2", "shape": "H15-N1-C2-O3 -171°; N1-C2-C4-C5 -64°; C2-C4-C5-O6 91°; C4-C5-C7-C8 13°; C10-C11-C12-O13 -1°", "delta_e_kj_per_mol": 0.22}
{"conformer": "3", "shape": "H15-N1-C2-O3 -169°; N1-C2-C4-C5 -64°; C2-C4-C5-O6 89°; C4-C5-C7-C8 16°; C10-C11-C12-O13 -179°", "delta_e_kj_per_mol": 3.08}
{"conformer": "4", "shape": "H15-N1-C2-O3 7°; N1-C2-C4-C5 22°; C2-C4-C5-O6 -12°; C4-C5-C7-C8 6°; C10-C11-C12-O13 0°; hydrogen bond N1-H···O6 1.95 Å", "delta_e_kj_per_mol": 3.10}
{"conformer": "5", "shape": "H15-N1-C2-O3 170°; N1-C2-C4-C5 57°; C2-C4-C5-O6 -79°; C4-C5-C7-C8 169°; C10-C11-C12-O13 -178°; hydrogen bond N1-H···O6 2.30 Å", "delta_e_kj_per_mol": 4.50}

CCOCC[C@@H]1CCCCCC[C@@H]1[N+](=O)[O-]:

{"conformer": "1", "shape": "C1-C2-O3-C4 -82°; C2-O3-C4-C5 176°; O3-C4-C5-C6 -57°; C4-C5-C6-C7 -66°; C12-C13-N14-O15 131°", "delta_e_kj_per_mol": 0.00}
{"conformer": "2", "shape": "C1-C2-O3-C4 78°; C2-O3-C4-C5 -178°; O3-C4-C5-C6 53°; C4-C5-C6-C7 -177°; C12-C13-N14-O15 110°", "delta_e_kj_per_mol": 0.94}
{"conformer": "3", "shape": "C1-C2-O3-C4 179°; C2-O3-C4-C5 -178°; O3-C4-C5-C6 -170°; C4-C5-C6-C7 -64°; C12-C13-N14-O15 -57°", "delta_e_kj_per_mol": 3.44}
{"conformer": "4", "shape": "C1-C2-O3-C4 180°; C2-O3-C4-C5 82°; O3-C4-C5-C6 171°; C4-C5-C6-C7 -170°; C12-C13-N14-O15 -55°", "delta_e_kj_per_mol": 4.62}
{"conformer": "5", "shape": "C1-C2-O3-C4 -73°; C2-O3-C4-C5 -174°; O3-C4-C5-C6 52°; C4-C5-C6-C7 180°; C12-C13-N14-O15 -89°", "delta_e_kj_per_mol": 5.54}